# Reaction energies (computed, isolated molecules, 298.15 K, from a machine-learned potential, ±0.7 kcal/mol)

{"reaction": "CCN1CCN(C(F)(F)F)CC1 + chlorine (ClCl) = CCN1CCN(C(F)(F)F)C(Cl)C1 + hydrogen chloride (Cl)", "type": "chlorination of a saturated carbon", "delta_h_kcal_per_mol": -30.3, "gibbs_energy_of_reaction_kcal_per_mol": -29.7}
{"reaction": "CCN1CCN(C(F)(F)F)CC1 + chlorine (ClCl) = CCN1CCN(C(F)(F)F)CC1Cl + hydrogen chloride (Cl)", "type": "chlorination of a saturated carbon", "delta_h_kcal_per_mol": -34.3, "gibbs_energy_of_reaction_kcal_per_mol": -33.6}
{"reaction": "CCN1CCN(C(N)=O)CC1 + methane (C) = ethane (CC) + CN1CCN(C(N)=O)CC1", "type": "exchange of groups with methane", "delta_h_kcal_per_mol": 3.3, "gibbs_energy_of_reaction_kcal_per_mol": 2.7}
{"reaction": "CCN1CCN(C(N)=O)CC1 + chlorine (ClCl) = CC(Cl)N1CCN(C(N)=O)CC1 + hydrogen chloride (Cl)", "type": "chlorination of a saturated carbon", "delta_h_kcal_per_mol": -36.0, "gibbs_energy_of_reaction_kcal_per_mol": -35.1}
{"reaction": "CCN1CCN(C=O)CC1 + chlorine (ClCl) = CC(Cl)N1CCN(C=O)CC1 + hydrogen chloride (Cl)", "type": "chlorination of a saturated carbon", "delta_h_kcal_per_mol": -35.5, "gibbs_energy_of_reaction_kcal_per_mol": -34.7}
{"reaction": "CCN1CCN(C=O)CC1 + chlorine (ClCl) = O=CN1CCN(CCCl)CC1 + hydrogen chloride (Cl)", "type": "chlorination of a saturated carbon", "delta_h_kcal_per_mol": -27.6, "gibbs_energy_of_reaction_kcal_per_mol": -27.4}
{"reaction": "CCN1CCN(CO)CC1 = CCN1CCN(C=O)CC1 + hydrogen ([H][H])", "type": "loss of hydrogen from the alcohol", "delta_h_kcal_per_mol": 1.5, "gibbs_energy_of_reaction_kcal_per_mol": -7.2}
{"reaction": "CCN1CCN(CO)CC1 + chlorine (ClCl) = CCN1CCN(C(O)Cl)CC1 + hydrogen chloride (Cl)", "type": "chlorination of a saturated carbon", "delta_h_kcal_per_mol": -34.3, "gibbs_energy_of_reaction_kcal_per_mol": -33.7}